**Calculated tautomers (gas phase, 298.15 K, from a machine-learned potential, ±0.5 kcal/mol)**

tautomer A: tautomer B | ΔH (A to B) (kcal/mol) | ΔG (A to B) (kcal/mol)
NC(=O)COc1cccc(Cc2ccccc2)c1: NC(O)=COc1cccc(Cc2ccccc2)c1 | 24.8 | 24.3
NC(=O)COc1cccc(Cc2ccccc2)c1: N=C(O)COc1cccc(Cc2ccccc2)c1 | 12.8 | 12.4
NC(=O)COc1cccc(Cl)c1: N=C(O)COc1cccc(Cl)c1 | 12.1 | 12.1
NC(=O)COc1cccc(Cl)c1: NC(O)=COc1cccc(Cl)c1 | 23.5 | 23.3
NC(=O)COc1cccc(N)c1: N=C(O)COc1cccc(N)c1 | 12.4 | 12.7
NC(=O)COc1cccc(N)c1: NC(O)=COc1cccc(N)c1 | 24.1 | 23.9
NC(=O)c1cccc(OCBr)c1: N=C(O)c1cccc(OCBr)c1 | 11.6 | 11.8